Isomers of C10H11FO3 (calculated, isolated molecules, 298.15 K, ±0.03 eV)

isomer	relative enthalpy (eV)
COc1ccc([C@H](O)C(=O)CF)cc1	0.000
OC(O)(C[C@H]1CO1)c1ccc(F)cc1	0.151